Computed effects of one substituent (gas phase):

**Length of the C-C bond**

substituent,molecule,length of the C-C bond (Å)
aminomethyl,NCc1cccc(C(=O)OCCO)c1,1.483
tert-butyl,CC(C)(C)c1cccc(C(=O)OCCO)c1,1.484
methyl,Cc1cccc(C(=O)OCCO)c1,1.484
ethyl,CCc1cccc(C(=O)OCCO)c1,1.484
H,O=C(OCCO)c1ccccc1,1.484
isopropyl,CC(C)c1cccc(C(=O)OCCO)c1,1.484
methoxy,COc1cccc(C(=O)OCCO)c1,1.485
carbamoyl,NC(=O)c1cccc(C(=O)OCCO)c1,1.485
amino,Nc1cccc(C(=O)OCCO)c1,1.485
phenyl,O=C(OCCO)c1cccc(-c2ccccc2)c1,1.485
acetyl,CC(=O)c1cccc(C(=O)OCCO)c1,1.485
hydroxy,O=C(OCCO)c1cccc(O)c1,1.485
dimethylamino,CN(C)c1cccc(C(=O)OCCO)c1,1.485
acetoxy,CC(=O)Oc1cccc(C(=O)OCCO)c1,1.485
methylthio,CSc1cccc(C(=O)OCCO)c1,1.485
methoxycarbonyl,COC(=O)c1cccc(C(=O)OCCO)c1,1.485
vinyl,C=Cc1cccc(C(=O)OCCO)c1,1.485
formyl,O=Cc1cccc(C(=O)OCCO)c1,1.485
ethynyl,C#Cc1cccc(C(=O)OCCO)c1,1.486
hydroxymethyl,O=C(OCCO)c1cccc(CO)c1,1.486
carboxy,O=C(O)c1cccc(C(=O)OCCO)c1,1.486
cyclopropyl,O=C(OCCO)c1cccc(C2CC2)c1,1.486
fluoro,O=C(OCCO)c1cccc(F)c1,1.486
mercapto,O=C(OCCO)c1cccc(S)c1,1.486
acetamido,CC(=O)Nc1cccc(C(=O)OCCO)c1,1.486
chloro,O=C(OCCO)c1cccc(Cl)c1,1.486
bromo,O=C(OCCO)c1cccc(Br)c1,1.487
trifluoromethyl,O=C(OCCO)c1cccc(C(F)(F)F)c1,1.487
methylsulfonyl,CS(=O)(=O)c1cccc(C(=O)OCCO)c1,1.487
cyano,N#Cc1cccc(C(=O)OCCO)c1,1.488
nitro,O=C(OCCO)c1cccc([N+](=O)[O-])c1,1.488

**Length of the C=O bond**

substituent,molecule,length of the C=O bond (Å)
methylsulfonyl,CS(=O)(=O)C(=C=O)CC1CCC1,1.154
carboxy,O=C=C(CC1CCC1)C(=O)O,1.155
2-furyl,O=C=C(CC1CCC1)c1ccco1,1.162
H,O=C=CCC1CCC1,1.165
4-methoxyphenyl,COc1ccc(C(=C=O)CC2CCC2)cc1,1.165
hydroxy,O=C=C(O)CC1CCC1,1.167
methoxy,COC(=C=O)CC1CCC1,1.167

**Length of the O-Si bond**

substituent,molecule,length of the O-Si bond (Å)
isopropyl,CC(C)CO[SiH2]C=O,1.620
H,CO[SiH2]C=O,1.620
carbamoyl,NC(=O)CO[SiH2]C=O,1.622
4-nitrophenyl,O=C[SiH2]OCc1ccc([N+](=O)[O-])cc1,1.628
chloromethyl,O=C[SiH2]OCCCl,1.640
phenoxy,O=C[SiH2]OCOc1ccccc1,1.649